**Calculated bonds broken and formed (gas phase, 298.15 K, bond dissociation enthalpies in kJ/mol, from a machine-learned potential, ±2 kJ/mol)**

NC(=O)C1CCNCC1 + methane (C) → CC1CCNCC1 + formamide (NC=O): ΔH 31 kJ/mol
  broken: C-C in NC(=O)C1CCNCC1 360, C-H in methane (C) 438
  formed: C-C in CC1CCNCC1 374, C-H in formamide (NC=O) 393

NC1CCN(F)CC1 + bromine (BrBr) → NBr + FN1CCC(Br)CC1: ΔH 38 kJ/mol
  broken: N-C in NC1CCN(F)CC1 362, Br-Br in bromine (BrBr) 192
  formed: N-Br in NBr 218, C-Br in FN1CCC(Br)CC1 298

NC1CCN(O)CC1 + chlorine (ClCl) → hydrogen chloride (Cl) + NC1(Cl)CCN(O)CC1: ΔH -155 kJ/mol
  broken: H-C in NC1CCN(O)CC1 382, Cl-Cl in chlorine (ClCl) 242
  formed: H-Cl in hydrogen chloride (Cl) 431, C-Cl in NC1(Cl)CCN(O)CC1 348